**Conformers, calculated (gas phase, atoms numbered as in the SMILES, hydrogens last, ±0.4 kJ/mol)**

NC(=O)CC(=O)CS

{"conformer": "1", "shape": "H9-N1-C2-O3 -169°; N1-C2-C4-C5 -33°; C2-C4-C5-O6 33°; C4-C5-C7-S8 79°; C5-C7-S8-H15 61°; hydrogen bond N1-H···O6 1.99 Å", "energy_above_the_lowest_kj_per_mol": 0.0}
{"conformer": "2", "shape": "H9-N1-C2-O3 170°; N1-C2-C4-C5 29°; C2-C4-C5-O6 -28°; C4-C5-C7-S8 -81°; C5-C7-S8-H15 -63°; hydrogen bond N1-H···O6 1.98 Å", "energy_above_the_lowest_kj_per_mol": 0.0}
{"conformer": "3", "shape": "H9-N1-C2-O3 -8°; N1-C2-C4-C5 -43°; C2-C4-C5-O6 43°; C4-C5-C7-S8 -170°; C5-C7-S8-H15 -16°; hydrogen bond N1-H···O6 2.04 Å", "energy_above_the_lowest_kj_per_mol": 2.5}
{"conformer": "4", "shape": "H9-N1-C2-O3 176°; N1-C2-C4-C5 110°; C2-C4-C5-O6 -122°; C4-C5-C7-S8 51°; C5-C7-S8-H15 -81°", "energy_above_the_lowest_kj_per_mol": 3.0}

NC(=O)CC(=O)C[N+](=O)[O-]

{"conformer": "1", "shape": "H11-N1-C2-O3 -165°; N1-C2-C4-C5 -153°; C2-C4-C5-O6 -154°; C4-C5-C7-N8 39°; C5-C7-N8-O9 -163°", "energy_above_the_lowest_kj_per_mol": 0.0}
{"conformer": "2", "shape": "H11-N1-C2-O3 165°; N1-C2-C4-C5 162°; C2-C4-C5-O6 123°; C4-C5-C7-N8 -47°; C5-C7-N8-O9 -107°", "energy_above_the_lowest_kj_per_mol": 0.5}
{"conformer": "3", "shape": "H11-N1-C2-O3 -172°; N1-C2-C4-C5 -108°; C2-C4-C5-O6 107°; C4-C5-C7-N8 174°; C5-C7-N8-O9 -84°", "energy_above_the_lowest_kj_per_mol": 1.5}
{"conformer": "4", "shape": "H11-N1-C2-O3 2°; N1-C2-C4-C5 -155°; C2-C4-C5-O6 111°; C4-C5-C7-N8 -81°; C5-C7-N8-O9 44°", "energy_above_the_lowest_kj_per_mol": 3.5}

NC(=O)CC(=O)Cc1ccc(C(F)(F)F)cc1

{"conformer": "1", "shape": "H18-N1-C2-O3 4°; N1-C2-C4-C5 104°; C2-C4-C5-O6 -113°; C4-C5-C7-C8 64°; C5-C7-C8-C9 -98°", "energy_above_the_lowest_kj_per_mol": 0.0}
{"conformer": "2", "shape": "H18-N1-C2-O3 -173°; N1-C2-C4-C5 -104°; C2-C4-C5-O6 111°; C4-C5-C7-C8 -62°; C5-C7-C8-C9 100°", "energy_above_the_lowest_kj_per_mol": 0.0}
{"conformer": "3", "shape": "H18-N1-C2-O3 166°; N1-C2-C4-C5 41°; C2-C4-C5-O6 -39°; C4-C5-C7-C8 60°; C5-C7-C8-C9 69°; hydrogen bond N1-H···O6 2.02 Å", "energy_above_the_lowest_kj_per_mol": 0.7}
{"conformer": "4", "shape": "H18-N1-C2-O3 -168°; N1-C2-C4-C5 -32°; C2-C4-C5-O6 29°; C4-C5-C7-C8 78°; C5-C7-C8-C9 65°; hydrogen bond N1-H···O6 1.99 Å", "energy_above_the_lowest_kj_per_mol": 0.9}
{"conformer": "5", "shape": "H18-N1-C2-O3 -171°; N1-C2-C4-C5 -86°; C2-C4-C5-O6 126°; C4-C5-C7-C8 100°; C5-C7-C8-C9 67°", "energy_above_the_lowest_kj_per_mol": 2.2}

NC(=O)CC(=O)Cc1ccc(N)cc1

{"conformer": "1", "shape": "H15-N1-C2-O3 166°; N1-C2-C4-C5 36°; C2-C4-C5-O6 -33°; C4-C5-C7-C8 -74°; C5-C7-C8-C9 -65°; hydrogen bond N1-H···O6 1.98 Å", "energy_above_the_lowest_kj_per_mol": 0.0}
{"conformer": "2", "shape": "H15-N1-C2-O3 -9°; N1-C2-C4-C5 -48°; C2-C4-C5-O6 55°; C4-C5-C7-C8 64°; C5-C7-C8-C9 66°; hydrogen bond N1-H···O6 2.07 Å", "energy_above_the_lowest_kj_per_mol": 0.2}
{"conformer": "3", "shape": "H15-N1-C2-O3 166°; N1-C2-C4-C5 41°; C2-C4-C5-O6 -38°; C4-C5-C7-C8 59°; C5-C7-C8-C9 70°; hydrogen bond N1-H···O6 2.00 Å", "energy_above_the_lowest_kj_per_mol": 0.4}
{"conformer": "4", "shape": "H15-N1-C2-O3 167°; N1-C2-C4-C5 42°; C2-C4-C5-O6 -44°; C4-C5-C7-C8 -70°; C5-C7-C8-C9 -64°; hydrogen bond N1-H···O6 2.02 Å", "energy_above_the_lowest_kj_per_mol": 1.3}
{"conformer": "5", "shape": "H15-N1-C2-O3 -169°; N1-C2-C4-C5 -97°; C2-C4-C5-O6 106°; C4-C5-C7-C8 -62°; C5-C7-C8-C9 -79°", "energy_above_the_lowest_kj_per_mol": 3.4}